Conformers (computed, isolated molecules, atoms numbered as in the SMILES, hydrogens last, ±0.1 kcal/mol):

CC[C@@H]1C[C@@H](NCc2ccnnc2)[C@@H]2[C@H](CC[C@H]2C(C)=O)CO1:

conformer,shape,energy above the lowest (kcal/mol)
1,C1-C2-C3-C4 -68°; C4-C5-N6-C7 -90°; C5-N6-C7-C8 -77°; N6-C7-C8-C9 115°; C17-C18-C19-C20 -62°,0.00
2,C1-C2-C3-C4 -177°; C4-C5-N6-C7 -66°; C5-N6-C7-C8 95°; N6-C7-C8-C9 38°; C17-C18-C19-C20 -168°,0.72
3,C1-C2-C3-C4 -69°; C4-C5-N6-C7 -84°; C5-N6-C7-C8 -58°; N6-C7-C8-C9 107°; C17-C18-C19-C20 -164°,1.68
4,C1-C2-C3-C4 60°; C4-C5-N6-C7 -67°; C5-N6-C7-C8 97°; N6-C7-C8-C9 36°; C17-C18-C19-C20 -168°,1.86
5,C1-C2-C3-C4 -65°; C4-C5-N6-C7 -70°; C5-N6-C7-C8 101°; N6-C7-C8-C9 -144°; C17-C18-C19-C20 38°,3.16

C=C[C@@H](O)C(=O)CCOC:

conformer,shape,energy above the lowest (kcal/mol)
1,C1-C2-C3-O4 128°; C2-C3-O4-H15 121°; C2-C3-C5-O6 -118°; C3-C5-C7-C8 110°; C5-C7-C8-O9 -62°; hydrogen bond O4-H···O6 1.99 Å,0.00
2,C1-C2-C3-O4 4°; C2-C3-O4-H15 64°; C2-C3-C5-O6 59°; C3-C5-C7-C8 81°; C5-C7-C8-O9 -70°; hydrogen bond O4-H···O9 1.88 Å,0.44
3,C1-C2-C3-O4 -9°; C2-C3-O4-H15 122°; C2-C3-C5-O6 -124°; C3-C5-C7-C8 62°; C5-C7-C8-O9 -75°; hydrogen bond O4-H···O6 1.96 Å,0.74
4,C1-C2-C3-O4 121°; C2-C3-O4-H15 122°; C2-C3-C5-O6 -119°; C3-C5-C7-C8 48°; C5-C7-C8-O9 54°; hydrogen bond O4-H···O6 1.96 Å,0.98
5,C1-C2-C3-O4 129°; C2-C3-O4-H15 117°; C2-C3-C5-O6 -115°; C3-C5-C7-C8 -131°; C5-C7-C8-O9 -177°; hydrogen bond O4-H···O6 1.99 Å,1.30

CC(=O)[C@@H]1C[C@@H]2CCSC[C@@H]2CN[C@@H]1NC(=O)c1nccnn1:

conformer,shape,energy above the lowest (kcal/mol)
1,C1-C2-C4-C5 -122°; N13-C14-N15-C16 163°; C14-N15-C16-O17 8°; N15-C16-C18-N19 7°; C5 on C6 axial; C12 on C11 equatorial,0.00
2,C1-C2-C4-C5 -153°; N13-C14-N15-C16 62°; C14-N15-C16-O17 1°; N15-C16-C18-N19 0°,1.73
3,C1-C2-C4-C5 25°; N13-C14-N15-C16 -52°; C14-N15-C16-O17 -7°; N15-C16-C18-N19 176°; C5 on C6 axial; C12 on C11 equatorial; hydrogen bond N13-H···O17 2.16 Å,2.15
4,C1-C2-C4-C5 -150°; N13-C14-N15-C16 148°; C14-N15-C16-O17 -5°; N15-C16-C18-N19 179°,2.23
5,C1-C2-C4-C5 24°; N13-C14-N15-C16 -52°; C14-N15-C16-O17 -3°; N15-C16-C18-N19 -1°; C5 on C6 axial; C12 on C11 equatorial; hydrogen bond N13-H···O17 2.14 Å,3.26

CC(=O)[C@@H]1C[C@@H]2CCSC[C@@H]2CN[C@H]1NC(=O)c1nccnn1:

conformer,shape,energy above the lowest (kcal/mol)
1,C1-C2-C4-C5 39°; N13-C14-N15-C16 -62°; C14-N15-C16-O17 4°; N15-C16-C18-N19 -178°; hydrogen bond N13-H···O17 2.27 Å,0.00
2,C1-C2-C4-C5 74°; N13-C14-N15-C16 -100°; C14-N15-C16-O17 -7°; N15-C16-C18-N19 173°; C5 on C6 axial; C12 on C11 equatorial,0.55
3,C1-C2-C4-C5 79°; N13-C14-N15-C16 57°; C14-N15-C16-O17 5°; N15-C16-C18-N19 -173°; C5 on C6 axial; C12 on C11 equatorial,1.03
4,C1-C2-C4-C5 -93°; N13-C14-N15-C16 58°; C14-N15-C16-O17 3°; N15-C16-C18-N19 5°; hydrogen bond N13-H···O17 2.30 Å,1.62
5,C1-C2-C4-C5 42°; N13-C14-N15-C16 61°; C14-N15-C16-O17 -6°; N15-C16-C18-N19 -1°; C5 on C6 axial; C12 on C11 equatorial; hydrogen bond N13-H···O17 2.24 Å,2.65

CC(=O)[C@@H]1C[C@@H]2CCSC[C@H]2CN[C@@H]1NC(=O)c1nccnn1:

conformer,shape,energy above the lowest (kcal/mol)
1,C1-C2-C4-C5 -54°; N13-C14-N15-C16 88°; C14-N15-C16-O17 3°; N15-C16-C18-N19 -176°; C5 on C6 equatorial; C12 on C11 equatorial; hydrogen bond N15-H···O3 2.04 Å,0.00
2,C1-C2-C4-C5 33°; N13-C14-N15-C16 74°; C14-N15-C16-O17 -6°; N15-C16-C18-N19 -2°; C5 on C6 equatorial; C12 on C11 equatorial; hydrogen bond N15-H···O3 2.14 Å,0.21
3,C1-C2-C4-C5 -170°; N13-C14-N15-C16 64°; C14-N15-C16-O17 4°; N15-C16-C18-N19 -172°,0.96
4,C1-C2-C4-C5 -150°; N13-C14-N15-C16 148°; C14-N15-C16-O17 -5°; N15-C16-C18-N19 -3°,3.83
5,C1-C2-C4-C5 -175°; N13-C14-N15-C16 72°; C14-N15-C16-O17 -1°; N15-C16-C18-N19 179°,4.55

CC(C)CNC(=O)[C@@H](N)S:

conformer,shape,energy above the lowest (kcal/mol)
1,C1-C2-C4-N5 -62°; C2-C4-N5-C6 -84°; C4-N5-C6-O7 -3°; N5-C6-C8-N9 14°; C6-C8-N9-H22 81°,0.00
2,C1-C2-C4-N5 -62°; C2-C4-N5-C6 104°; C4-N5-C6-O7 1°; N5-C6-C8-N9 17°; C6-C8-N9-H22 82°; hydrogen bond N5-H···N9 2.14 Å,0.10
3,C1-C2-C4-N5 -62°; C2-C4-N5-C6 101°; C4-N5-C6-O7 0°; N5-C6-C8-N9 15°; C6-C8-N9-H22 82°; hydrogen bond N5-H···N9 2.14 Å,0.23
4,C1-C2-C4-N5 63°; C2-C4-N5-C6 -101°; C4-N5-C6-O7 -1°; N5-C6-C8-N9 17°; C6-C8-N9-H22 -160°; hydrogen bond N5-H···N9 2.14 Å,0.31